Interaction energies (computed, gas phase, molecules kept rigid in the shapes that they have in contact, zero with the same shapes far apart, ±0.004 eV)

**C=NCOC and acetamide, CC(N)=O, N···H**

distance (Å),interaction energy (eV)
1.62,-0.137
1.82,-0.326
2.02,-0.368
2.22,-0.346
2.42,-0.301
2.72,-0.229
3.02,-0.169
3.52,-0.100
4.02,-0.061
5.02,-0.026
6.02,-0.012
8.02,-0.004

**[SiH3]C=C=CCl and chloromethane, CCl, Cl···C**

distance (Å),interaction energy (eV)
3.29,-0.093
3.49,-0.140
3.69,-0.151
3.89,-0.144
4.09,-0.129
4.39,-0.103
4.69,-0.080
5.19,-0.051
5.69,-0.032
6.69,-0.014
7.69,-0.006
9.69,-0.002

**acetaldehyde, CC=O and N-methylacetamide, CNC(C)=O, C···O**

distance (Å),interaction energy (eV)
2.46,-0.161
2.66,-0.267
2.86,-0.291
3.06,-0.277
3.26,-0.248
3.56,-0.199
3.86,-0.156
4.36,-0.104
4.86,-0.072
5.86,-0.037
6.86,-0.022
8.86,-0.010